**Computed geometry (isolated molecules, Å, at the energy minimum)**

38
C16H20N2
C 0.120 -0.111 -3.218
N 0.146 2.310 -3.172
H -0.207 -1.004 -1.278
H 0.147 3.293 0.808
C 2.257 -1.876 2.308
C -0.224 1.147 -1.053
H 0.572 -0.997 -3.666
H 2.368 -3.739 3.404
H -1.478 2.623 0.955
H 0.009 3.279 -1.348
H 1.499 2.336 -1.519
C 0.417 2.349 -1.740
C 0.745 1.143 -3.805
C 1.713 -3.014 2.944
H -0.944 -0.118 -3.467
H -0.289 2.349 2.229
H 1.120 1.045 0.608
C -1.868 -2.282 2.326
C -0.422 2.430 1.150
N 1.542 -0.941 1.728
H 3.332 -1.741 2.282
C -1.974 -0.195 1.125
C -2.611 -1.302 1.723
H 0.493 3.155 -3.605
C 0.044 1.145 0.461
C 0.296 -0.135 -1.704
H -2.586 0.565 0.656
C 0.354 -3.163 2.958
H 1.359 -0.236 -1.462
H 0.563 1.198 -4.878
H -0.114 -4.018 3.430
H 1.835 1.104 -3.649
H -2.342 -3.136 2.791
C 0.183 -1.070 1.737
C -0.604 -0.055 1.115
H -1.304 1.215 -1.224
C -0.458 -2.182 2.345
H -3.690 -1.370 1.703
SMILES: C[C@@H](c1cccc2cccnc12)[C@@H]1CCCNC1

38
C16H20N2
H -2.975 -1.528 2.452
H 0.490 -2.921 1.901
C -1.655 -3.095 1.816
H 0.828 0.218 1.395
H 0.241 4.109 1.503
C 0.752 3.896 -1.820
H 1.520 -0.053 -4.048
H 2.390 -2.027 0.027
C -0.375 -2.264 1.808
H 0.813 4.482 -2.728
C 2.265 -1.244 0.777
C 1.174 1.827 -3.108
C 0.928 2.495 -1.887
C -1.554 -0.602 0.382
C 0.437 3.662 0.536
H 1.399 -1.339 -1.954
C -0.270 -1.410 0.545
C -2.871 -2.213 1.594
H -3.777 -2.816 1.538
H 1.227 2.403 -4.022
H -3.541 -0.957 0.138
H -0.368 -1.599 2.680
H 0.366 5.552 -0.517
H -1.750 -3.632 2.761
H -1.614 -3.837 1.015
C 1.266 -0.266 -1.915
N 0.600 2.360 0.522
N -2.708 -1.493 0.339
H 3.115 -0.567 0.699
C 0.506 4.485 -0.611
H -1.615 0.118 1.215
H -0.191 -2.079 -0.319
C 1.337 0.467 -3.118
H 2.298 -1.712 1.759
H -1.525 -0.031 -0.545
C 0.850 1.755 -0.676
C 1.029 0.339 -0.701
C 0.956 -0.481 0.568
SMILES: C[C@@H](c1cccc2cccnc12)[C@H]1CCCNC1

34
C13H16N4O
H 0.768 3.328 -0.886
N 0.402 -1.511 2.004
H -2.269 1.838 0.979
C 2.315 -2.757 -0.899
H -3.288 -0.164 -0.580
H -0.141 -1.021 -2.456
H 1.850 -2.375 -2.937
H 1.368 3.542 0.768
C -0.870 1.157 -0.332
O -0.613 3.855 0.549
C 0.380 1.645 0.401
C -1.734 3.387 -0.183
H -0.708 1.276 -1.412
C 0.550 3.139 0.175
N -2.025 1.993 0.005
C 1.923 -2.527 0.437
H -2.654 -1.818 -0.607
H -1.558 3.552 -1.253
H 2.738 -3.156 3.506
C -2.428 -0.777 -0.834
H 3.195 -3.356 -1.085
H -1.411 -0.398 1.016
C 2.199 -2.766 2.654
C 1.566 -2.212 -1.907
H -2.578 3.987 0.144
C -1.201 -0.314 -0.052
C 0.778 -1.744 0.716
C 0.419 -1.431 -1.626
H -2.269 -0.691 -1.910
H 0.270 1.443 1.470
H 1.272 1.121 0.050
C 0.002 -1.180 -0.342
N 1.107 -2.017 2.972
N 2.646 -3.050 1.457
SMILES: C[C@@H](c1cccc2ncnnc12)[C@@H]1CCOCN1

34
C13H16N4O
H 1.212 -0.659 -1.282
C 1.493 2.304 -2.607
C -2.666 -2.089 1.715
N -1.141 -3.898 1.327
H -0.499 0.777 -3.147
H -3.852 -0.352 2.008
C 1.558 2.084 -1.103
N 1.119 -3.390 0.725
H -3.446 -2.807 1.924
C 0.437 0.258 -2.909
H 0.510 -0.652 -3.497
H 0.468 1.641 2.765
N 0.903 -2.108 0.776
H -0.522 1.634 -0.821
C -0.336 -1.654 1.100
C 0.084 -4.230 1.002
C 0.543 0.725 0.804
H 0.329 -5.280 0.939
H -2.044 1.234 1.522
N 0.421 -0.066 -1.512
C 0.542 1.946 1.722
H 2.525 1.645 -0.844
C -1.378 -2.566 1.382
C -1.828 0.175 1.474
H 1.489 0.196 0.929
H 1.474 3.047 -0.596
C -0.564 -0.245 1.144
H 1.459 2.518 1.603
H 2.339 2.889 -2.960
C 0.443 1.131 -0.672
H 0.570 2.844 -2.862
H -0.294 2.612 1.504
O 1.526 1.076 -3.310
C -2.874 -0.739 1.756
SMILES: C[C@@H](c1cccc2ncnnc12)[C@H]1CCOCN1

37
C14H15N5O3
H -2.554 0.252 2.591
C 1.671 2.828 1.925
H 1.507 3.218 2.920
H 1.328 -1.043 1.236
C 2.063 1.748 -0.555
C 1.338 -0.597 0.239
O -0.998 -0.386 0.655
C -4.058 -2.525 1.858
H 3.388 -1.184 -0.095
N 2.736 2.598 -2.432
H 0.437 -0.501 -2.372
C 2.306 3.093 -0.314
O 2.727 3.667 -1.446
C -2.804 -0.682 2.106
O -1.731 -2.092 -2.485
C -2.030 -1.145 1.015
H 2.315 4.727 1.108
N -3.378 -2.983 0.831
N -3.826 -1.376 2.533
C -1.688 -0.697 -2.269
C 1.424 1.463 1.686
C 1.609 0.873 0.444
C -0.054 -0.881 -0.338
H 1.080 0.846 2.504
H 2.494 -0.913 -1.586
C 2.119 3.681 0.933
H -4.889 -3.131 2.185
C 2.419 -1.306 -0.576
H -1.823 -0.221 -3.238
H -0.168 -1.962 -0.406
H -0.366 0.844 -1.565
N 2.359 1.539 -1.898
N -2.329 -2.263 0.389
H -2.518 -0.376 -1.632
H 2.200 -2.372 -0.635
C -0.361 -0.243 -1.676
H -1.945 -2.499 -1.637
SMILES: C[C@@H](c1cccc2onnc12)[C@H](CCO)Oc1cncnn1

36
C12H18N2O3S
H -3.108 -1.345 0.502
C 2.538 3.123 -0.304
C -0.536 -2.303 1.035
H 1.772 -0.099 2.302
H 3.521 3.399 -2.195
H 2.616 1.297 -3.148
N -1.015 -2.821 -0.269
C 1.536 0.774 -1.375
H -2.614 -3.292 -1.473
H 2.920 4.039 0.124
C 0.328 -1.245 0.305
C 0.730 0.212 2.254
H -0.967 -1.054 -1.514
H -2.827 -3.620 0.261
C 0.295 0.222 0.779
S -1.361 0.991 0.811
H 1.156 -0.131 -1.821
H 0.407 -2.155 -1.733
H 1.445 2.620 1.455
C 1.196 1.117 -0.065
C 1.708 2.309 0.456
O -1.191 2.353 1.207
C 2.367 1.589 -2.137
C -2.426 -2.916 -0.470
O -2.226 0.139 1.583
H -2.551 0.275 -0.930
O -3.148 -1.681 -0.401
H 0.028 -3.044 1.601
C 2.874 2.766 -1.604
H -1.316 -1.885 1.667
H 0.635 1.191 2.716
N -1.867 1.000 -0.737
H -2.117 1.931 -1.037
H 0.121 -0.488 2.822
H 1.384 -1.513 0.345
C -0.309 -1.757 -1.013
SMILES: C[C@@](c1ccccc1)(C1CN(CO)C1)S(N)(=O)=O